# Calculated electron affinities of radicals (gas phase, 298.15 K, ±0.6 kcal/mol)

radical: anion, electron affinity (kcal/mol)
- C#CCOC(=O)c1cccc([NH])c1: C#CCOC(=O)c1cccc([NH-])c1, 45.6
- C#CCOC(=O)c1cccc(NC([CH2])=O)c1: C#CCOC(=O)c1cccc(NC([CH2-])=O)c1, 48.6
- C#CCOC(=O)c1cccc(OC([CH2])=O)c1: C#CCOC(=O)c1cccc(OC([CH2-])=O)c1, 54.8
- C#CCOC(=O)c1cccc(S([CH2])(=O)=O)c1: C#CCOC(=O)c1cccc(S([CH2-])(=O)=O)c1, 59.2
- C#CCOC(=O)c1cccc([O])c1: C#CCOC(=O)c1cccc([O-])c1, 60.9
- C#CCOC(=O)c1cccc([N]C(C)=O)c1: C#CCOC(=O)c1cccc([N-]C(C)=O)c1, 68.0
- [C]#CCOC(=O)c1cccc(N)c1: [C-]#CCOC(=O)c1cccc(N)c1, 77.3
- [C]#CCOC(=O)c1cccc(OC)c1: [C-]#CCOC(=O)c1cccc(OC)c1, 78.7
- [C]#CCOC(=O)c1cccc(NC(C)=O)c1: [C-]#CCOC(=O)c1cccc(NC(C)=O)c1, 78.8
- [C]#CCOC(=O)c1cccc(OC(C)=O)c1: [C-]#CCOC(=O)c1cccc(OC(C)=O)c1, 78.9
- [C]#CCOC(=O)c1cccc(O)c1: [C-]#CCOC(=O)c1cccc(O)c1, 79.3
- [C]#CCOC(=O)c1cccc(S(C)(=O)=O)c1: [C-]#CCOC(=O)c1cccc(S(C)(=O)=O)c1, 82.3